**Conformers (computed, isolated molecules, atoms numbered as in the SMILES, hydrogens last, machine-learned potential, ±0.1 kcal/mol)**

O[C@@H]1CCCNC1:

conformer  shape                                                            energy above the lowest (kcal/mol)
1          H8-O1-C2-C3 84°; O1 on C2 axial; hydrogen bond O1-H···N6 2.25 Å  0.00
2          H8-O1-C2-C3 -174°; O1 on C2 equatorial                           1.98
3          H8-O1-C2-C3 57°; O1 on C2 equatorial                             2.09
4          H8-O1-C2-C3 -55°; O1 on C2 axial                                 4.36

O[C@@H]1CCCS1:

conformer  shape             energy above the lowest (kcal/mol)
1          H7-O1-C2-C3 153°  0.00
2          H7-O1-C2-C3 165°  1.84
3          H7-O1-C2-C3 -77°  2.78

O[C@@H]1CCCc2nsnc2S1:

conformer  shape               energy above the lowest (kcal/mol)
1          H12-O1-C2-C3 -179°  0.00
2          H12-O1-C2-C3 178°   0.44
3          H12-O1-C2-C3 -177°  1.11
4          H12-O1-C2-C3 48°    1.83
5          H12-O1-C2-C3 174°   2.45

O[C@@H]1CCN(/C=N/c2ccccc2)CO1:

conformer  shape                                                     energy above the lowest (kcal/mol)
1          H16-O1-C2-C3 60°; C4-N5-C6-N7 12°; C6-N7-C8-C9 137°       0.00
2          H16-O1-C2-C3 177°; C4-N5-C6-N7 -3°; C6-N7-C8-C9 44°       1.41
3          H16-O1-C2-C3 60°; C4-N5-C6-N7 -2°; C6-N7-C8-C9 43°        1.76
4          H16-O1-C2-C3 -177°; C4-N5-C6-N7 -15°; C6-N7-C8-C9 -45°    2.05
5          H16-O1-C2-C3 -177°; C4-N5-C6-N7 -160°; C6-N7-C8-C9 -138°  3.37